Distorted molecules: calculated positions (Å) and forces (eV/Å, ±0.009); atoms in the order of the SMILES, hydrogens last

# OCCc1cc([SiH3])on1

Energy above the relaxed shape: 2.241 eV

atom x y z Fx Fy Fz
O1 1.991 0.545 2.459 8.054 1.390 -0.519
C2 2.184 1.434 1.375 -1.844 -2.520 -1.669
C3 1.895 0.561 0.062 -3.904 6.853 -0.083
C4 0.470 0.155 -0.024 -0.633 -0.155 2.777
C5 -0.295 -0.474 -0.950 5.768 -1.195 -10.260
C6 -1.511 -0.621 -0.617 -4.774 -2.307 0.398
Si7 -2.988 -1.452 -1.434 -0.733 1.078 1.632
O8 -1.618 -0.296 0.647 0.925 2.226 1.908
N9 -0.346 0.311 0.986 -0.563 -0.021 2.220
H10 1.142 0.456 2.570 -7.220 -0.765 0.859
H11 1.486 2.265 1.438 0.171 0.183 -0.124
H12 3.186 1.742 1.216 0.951 0.366 0.803
H13 1.958 1.282 -0.813 0.606 -0.842 0.671
H14 2.541 -0.165 -0.012 3.290 -3.969 -0.451
H15 0.086 -0.696 -2.119 -0.997 0.510 3.403
H16 -2.715 -1.714 -2.768 0.573 -0.451 -1.765
H17 -4.154 -0.536 -1.383 0.199 0.019 0.020
H18 -3.398 -2.636 -0.699 0.130 -0.396 0.178

# CSC[C@@H](N=O)[Si](C)(C)C

Energy above the relaxed shape: 0.800 eV

atom x y z Fx Fy Fz
C1 2.568 -2.650 -0.669 -0.006 0.020 0.006
S2 2.949 -1.214 0.347 0.002 -0.007 -0.003
C3 1.280 -0.696 0.804 0.024 -0.018 0.030
C4 0.400 -0.350 -0.389 0.018 0.132 0.080
N5 -0.376 -1.456 -0.952 -0.025 -0.025 -0.030
O6 -0.653 -2.346 -0.174 0.011 0.024 0.004
Si7 -0.902 1.006 0.021 -0.869 -0.826 -0.793
C8 -1.972 1.295 -1.473 -0.208 -0.420 -0.089
C9 -0.067 2.574 0.271 3.085 -1.062 5.073
C10 -1.900 0.400 1.469 0.098 0.120 0.096
H11 2.024 -3.398 -0.097 0.003 -0.004 -0.002
H12 3.521 -3.061 -0.993 -0.004 -0.004 0.000
H13 1.988 -2.368 -1.547 0.008 -0.007 -0.002
H14 0.795 -1.472 1.394 0.003 0.002 -0.006
H15 1.433 0.168 1.451 -0.001 0.001 -0.005
H16 0.979 0.054 -1.225 0.011 -0.008 -0.011
H17 -2.506 0.388 -1.755 -0.063 0.042 -0.093
H18 -2.707 2.075 -1.270 0.014 0.011 0.026
H19 -1.375 1.612 -2.330 0.016 -0.005 0.037
H20 0.655 2.424 1.350 -1.878 0.141 -2.684
H21 -0.639 3.374 0.630 -1.061 1.271 -0.096
H22 0.717 2.842 -0.363 0.810 0.612 -1.510
H23 -2.403 -0.539 1.235 0.030 0.011 -0.046
H24 -2.663 1.131 1.741 -0.002 0.001 -0.002
H25 -1.271 0.232 2.344 -0.013 -0.002 0.018

# C#C[C@@H](CO)CC(=O)OC

Energy above the relaxed shape: 0.400 eV

atom x y z Fx Fy Fz
C1 0.973 -1.875 -2.084 -0.856 -2.297 -4.200
C2 1.197 -1.315 -1.076 0.551 1.945 4.086
C3 1.427 -0.596 0.229 0.202 0.247 -2.163
C4 1.898 0.845 -0.137 -0.064 -0.616 0.861
O5 1.981 1.649 1.018 1.214 -0.274 -0.236
C6 0.243 -0.651 1.161 -1.235 2.012 -1.282
C7 -0.905 0.265 0.642 -0.104 -0.986 0.045
O8 -0.871 1.478 0.662 -0.051 -0.463 -0.014
O9 -1.958 -0.448 0.165 1.003 0.298 0.485
C10 -3.057 0.350 -0.318 2.758 1.807 0.851
H11 0.779 -2.408 -3.030 0.265 0.731 1.259
H12 2.245 -1.078 0.718 0.605 -0.359 0.388
H13 1.229 1.291 -0.854 -0.258 0.068 -0.388
H14 2.888 0.753 -0.572 0.080 0.161 -0.034
H15 1.100 1.927 1.204 -1.037 0.391 0.195
H16 -0.100 -1.637 1.256 -0.518 -1.289 0.260
H17 0.518 -0.226 2.097 0.319 0.136 0.814
H18 -2.636 1.033 -1.075 -0.726 -0.452 0.017
H19 -3.392 0.949 0.513 -0.417 0.252 0.137
H20 -3.749 -0.346 -0.608 -1.728 -1.310 -1.082

# Cc1ccc(/C=C/[C@@H]2C[C@@H]2[SiH3])cc1

Energy above the relaxed shape: 2.297 eV

atom x y z Fx Fy Fz
C1 3.369 -0.154 -3.923 -0.541 -5.015 4.325
C2 2.215 -0.083 -2.854 1.985 2.361 -4.523
C3 2.376 -0.399 -1.543 2.756 -1.491 -2.764
C4 1.319 -0.333 -0.779 -3.448 -0.224 6.046
C5 0.093 0.246 -1.108 2.074 0.606 -4.288
C6 -0.984 0.532 -0.264 -5.106 0.837 -1.654
C7 -1.137 0.412 1.024 4.980 -0.509 3.113
C8 -2.207 0.664 1.922 -1.701 -0.783 -1.643
C9 -2.089 1.157 3.267 1.558 1.922 2.303
C10 -2.434 -0.282 3.143 -3.787 0.927 -0.645
Si11 -1.372 -1.636 3.679 -1.562 -0.593 -0.326
C12 0.020 0.681 -2.513 1.246 -1.103 3.379
C13 1.087 0.577 -3.356 -0.477 -0.789 -0.252
H14 3.533 0.639 -4.489 0.044 3.500 -2.604
H15 3.290 -1.102 -4.466 -0.446 0.446 -0.521
H16 4.302 -0.358 -3.407 0.336 0.279 0.406
H17 3.300 -0.916 -1.324 -0.027 0.156 0.664
H18 1.391 -0.706 0.288 0.040 0.411 -1.216
H19 -2.015 0.853 -0.754 2.222 -0.580 0.337
H20 -0.135 0.211 1.573 -1.509 -0.025 -0.636
H21 -3.093 0.935 1.340 -0.171 -0.077 0.605
H22 -2.822 1.895 3.615 0.252 -0.512 -0.110
H23 -1.064 1.368 3.678 -1.021 -0.128 -0.635
H24 -3.592 -0.407 3.224 2.214 -0.243 0.103
H25 -1.642 -2.752 2.803 0.091 -0.634 -0.274
H26 -0.056 -1.250 3.663 2.380 0.633 -0.229
H27 -1.650 -1.984 5.037 -0.348 -0.305 0.913
H28 -0.850 1.114 -2.803 -2.515 1.278 -0.936
H29 0.959 0.891 -4.420 0.484 -0.347 1.059

# N#CC/C=C/C=N/c1ccc([N+](=O)[O-])cc1

Energy above the relaxed shape: 2.927 eV

atom x y z Fx Fy Fz
N1 -2.400 5.756 2.224 0.001 -0.001 -0.002
C2 -1.902 5.339 1.268 -0.004 0.006 0.018
C3 -1.253 4.794 0.073 0.007 -0.008 0.003
C4 -0.660 3.440 0.337 0.005 -0.048 0.000
C5 -0.953 2.357 -0.390 0.013 0.021 -0.047
C6 -0.348 1.065 -0.118 0.031 -0.160 0.026
N7 -0.651 0.043 -0.824 -0.522 -0.494 -0.063
C8 -0.005 -1.172 -0.542 5.116 4.697 0.174
C9 -0.463 -2.357 -0.444 -15.121 2.598 -2.498
C10 -0.195 -3.558 -0.233 4.510 -6.576 1.565
C11 1.181 -3.611 -0.052 1.056 -1.241 0.313
N12 1.812 -4.909 0.207 0.255 0.048 0.017
O13 1.086 -5.892 0.250 -0.069 0.018 -0.004
O14 3.023 -4.930 0.364 0.090 -0.080 0.024
C15 1.980 -2.483 -0.125 0.153 -0.058 0.033
C16 1.379 -1.256 -0.370 1.055 1.094 -0.025
H17 -0.474 5.496 -0.231 -0.001 -0.005 -0.002
H18 -1.984 4.741 -0.732 -0.009 0.006 -0.017
H19 0.037 3.365 1.163 0.007 0.007 0.002
H20 -1.656 2.399 -1.213 -0.001 -0.010 0.002
H21 0.357 1.004 0.717 -0.004 -0.004 0.019
H22 -1.848 -2.253 -0.655 3.581 -0.184 0.550
H23 -0.777 -4.464 -0.176 -0.324 0.378 -0.109
H24 3.047 -2.574 0.004 -0.054 -0.007 -0.003
H25 1.985 -0.365 -0.457 0.226 0.005 0.024

# CC(=O)[C@@H]1NC(=O)[C@@H]1C(N)=O

Energy above the relaxed shape: 8.369 eV

atom x y z Fx Fy Fz
C1 -0.244 -0.314 2.560 -20.938 -0.519 -5.338
C2 -0.787 -0.154 1.083 -3.495 4.247 3.894
O3 -2.028 -0.261 1.003 2.530 -0.515 -1.491
C4 -0.040 1.029 0.286 -3.446 1.797 9.338
N5 -0.870 1.808 -0.574 -3.219 1.327 -1.372
C6 -0.229 1.155 -1.603 -4.436 0.537 -8.160
O7 -0.436 0.973 -2.839 0.373 1.231 3.625
C8 0.651 0.516 -0.752 9.193 1.398 -2.318
C9 0.903 -0.821 -0.737 1.822 -9.534 -5.606
N10 0.960 -1.473 -2.085 0.209 6.575 2.785
O11 1.272 -1.589 0.118 -0.543 1.202 2.146
H12 0.434 -0.746 2.487 19.418 -11.844 -1.522
H13 -0.208 0.314 3.228 -0.313 7.258 5.900
H14 -1.111 -1.275 2.921 2.566 3.008 -0.605
H15 0.376 1.643 1.161 -0.067 -0.929 -1.373
H16 -1.937 2.164 -0.521 3.556 -1.392 -0.041
H17 1.802 0.837 -1.005 -2.417 0.109 0.798
H18 0.894 -2.393 -2.153 -0.161 -4.756 0.348
H19 0.562 -0.978 -2.832 -0.631 0.801 -1.010

# CC(C)(C)C[C@@H](N)OC(F)(F)F

Energy above the relaxed shape: 9.807 eV

atom x y z Fx Fy Fz
C1 0.395 -1.975 0.274 -4.184 1.896 0.663
C2 0.906 -0.795 -0.744 0.563 -4.001 6.041
C3 0.960 -1.629 -1.934 2.476 5.687 -4.771
C4 2.120 -0.302 -0.008 6.851 -0.669 -6.060
C5 0.058 0.308 -0.731 -11.502 -4.488 1.213
C6 -0.664 0.779 0.579 0.983 -1.100 2.560
N7 0.319 1.382 1.426 -2.901 -19.249 -0.289
O8 -1.576 1.770 0.223 -4.744 4.516 -1.345
C9 -2.838 1.990 0.851 1.131 -2.906 2.775
F10 -3.502 0.819 0.903 -1.456 -0.174 -3.575
F11 -3.615 3.072 0.444 2.775 -3.029 0.618
F12 -2.750 1.946 2.269 1.580 3.330 -0.665
H13 -0.790 -2.123 -0.137 3.227 -0.452 1.207
H14 0.242 -1.636 1.370 0.462 -0.343 -1.703
H15 1.041 -2.856 0.291 -0.368 0.151 -0.488
H16 1.769 -2.250 -2.073 1.454 -1.854 0.374
H17 0.102 -1.888 -2.452 -2.163 -1.186 0.259
H18 1.237 -0.805 -2.821 -0.063 -1.474 1.543
H19 2.342 0.057 0.997 -1.242 -0.182 -0.366
H20 2.914 -1.175 -0.286 -1.221 1.838 1.197
H21 2.664 0.598 -0.935 -1.361 -2.073 2.943
H22 0.262 1.179 -1.008 3.051 6.834 -3.440
H23 -1.017 0.055 -1.376 2.831 0.534 1.164
H24 -1.270 0.160 1.262 0.779 -0.971 -0.895
H25 -0.082 1.778 2.063 -6.251 4.339 10.126
H26 0.663 2.036 1.123 9.291 15.026 -9.084

# NC[C@@H](N)C=O

Energy above the relaxed shape: 0.557 eV

atom x y z Fx Fy Fz
N1 -1.502 -0.940 0.423 8.479 2.301 -5.602
C2 -0.620 0.159 0.946 -1.222 -0.544 0.360
C3 0.531 0.470 0.000 -0.298 -0.442 -0.190
N4 1.414 -0.675 -0.141 -0.024 0.021 0.007
C5 -0.034 0.844 -1.351 0.021 0.060 -0.050
O6 0.437 0.472 -2.397 -0.005 -0.026 0.007
H7 -0.811 -1.703 0.190 -1.518 0.805 0.445
H8 -2.158 -1.198 0.965 -5.462 -2.290 4.999
H9 -1.242 1.048 1.060 0.067 0.080 0.033
H10 -0.206 -0.082 1.932 0.027 0.068 -0.054
H11 1.043 1.372 0.363 -0.073 -0.004 0.066
H12 1.771 -0.705 -1.088 0.015 0.002 -0.021
H13 2.194 -0.617 0.495 0.000 -0.022 -0.002
H14 -0.906 1.518 -1.325 -0.008 -0.007 0.001